A relaxed molecule, computed positions (Å). Atoms in no particular order

14
C5H7BrO
Br 2.882 -0.007 -1.907
C -0.583 0.879 1.050
H -2.947 1.124 -0.381
H -0.696 1.952 1.046
H -0.394 0.427 2.013
C -1.369 0.110 0.042
O -2.179 0.804 -0.859
H -1.723 -0.877 0.316
H 2.732 -2.011 -0.406
H 0.377 0.967 -0.944
C 0.105 0.271 -0.165
C 0.985 -0.885 0.027
C 2.132 -1.137 -0.598
H 0.678 -1.621 0.765

Bonds of each atom but hydrogen, with their lengths:
Br1: C13 1.885
C2: H4 1.079, H5 1.080, C6 1.492, C11 1.523
C6: C2 1.492, O7 1.396, H8 1.084, C11 1.497
O7: H3 0.960, C6 1.396
C11: C2 1.523, C6 1.497, H10 1.079, C12 1.465
C12: C11 1.465, C13 1.330, H14 1.087
C13: Br1 1.885, H9 1.077, C12 1.330

Double bond: C12=C13

SMILES: O[C@@H]1C[C@H]1/C=C\Br

Atoms in the order of the SMILES: O7, C6, C2, C11, C12, C13, Br1